**Torsional energies of Cc1ccc([C@@H]2NC(=O)NC2=O)cc1 (computed, isolated molecules, the rest relaxed at each angle, atoms numbered as in the SMILES, hydrogens last, from a machine-learned potential, ±0.1 kcal/mol)**

C4-C5-C6-N7 angle (degrees),relative energy (kcal/mol)
-165,0.2
-150,0.0
-135,0.2
-120,0.5
-105,0.8
-90,1.2
-75,1.5
-60,1.9
-45,2.2
-30,2.0
-15,1.1
0,0.5
15,0.1
30,0.0
45,0.1
60,0.5
75,0.9
90,1.3
105,1.6
120,1.9
135,2.1
150,2.1
165,1.2
180,0.5